# Tautomeric equilibria, calculated (gas phase, 298.15 K, ±3 kJ/mol)

tautomer A,tautomer B,ΔH (A to B) (kJ/mol),ΔG (A to B) (kJ/mol)
CC(=O)N1CCN(CO)CC1,C=C(O)N1CCN(CO)CC1,97.7,98.8
CC(C)(C)C(O)C(=O)OCC(F)(F)F,CC(C)(C)C(O)=C(O)OCC(F)(F)F,116.7,116.7
CC(C)(C)C(O)C(=O)OCC(F)(F)F,CC(C)(C)C(=O)C(O)OCC(F)(F)F,53.5,52.6